**Geometry, computed (isolated molecules, Å, at the energy minimum)**

CN(C)/C=N\OC(=O)CF, C5H9FN2O2

Rotational constants (GHz): 3.732, 0.578, 0.507

19
CN(C)/C=N\OC(=O)CF C5H9FN2O2
H -2.7363 2.0310 -0.1348
O 1.0364 -0.5996 -0.4652
F 2.4544 -3.8894 -0.5852
H 0.5509 -3.2841 -0.3281
C -2.0641 1.9865 0.7259
C -0.0524 1.9121 -0.6585
O 2.7097 -1.4563 -1.6084
H 0.9892 1.6345 -0.5878
C 1.5666 -2.9574 -0.1181
H 1.6807 -2.8518 0.9582
N -0.8345 1.2861 0.3998
H -2.5757 1.4822 1.5409
H -1.4827 -0.3037 1.5168
C -0.7404 -0.0065 0.7866
H -0.1454 2.9893 -0.5375
H -0.4255 1.6385 -1.6471
C 1.8447 -1.6360 -0.8054
N 0.0588 -0.9796 0.5100
H -1.8343 3.0040 1.0378

O=C(Nc1cnns1)N[C@@]12CCN[C@H]1NC2, C8H12N6OS

Rotational constants (GHz): 1.380, 0.224, 0.221

28
O=C(Nc1cnns1)N[C@@]12CCN[C@H]1NC2 C8H12N6OS
C -1.3230 -1.9626 2.5308
H 1.5683 -0.1578 -2.8650
C 2.1299 1.0689 -0.0393
C 0.8930 1.9702 -1.3831
H 0.3578 -1.2013 -2.0956
H -0.5027 2.8427 -2.6160
H -0.3010 0.9492 -3.8316
N -1.1854 -0.8872 1.6800
H -0.7650 1.0819 0.1938
H 3.0806 1.0868 -0.5746
H 1.6865 2.1096 -2.1338
N -0.4178 2.0606 -1.9814
H -1.4212 0.2982 -2.6330
N -1.1796 -4.0104 3.8525
C -2.3272 -2.1560 3.4479
H -3.1582 -1.4952 3.6344
S -0.2638 -3.2922 2.6342
H -1.9041 -0.1855 1.6931
N 1.4065 2.4016 -0.0609
H 2.0183 3.2071 -0.1020
O 0.7004 -1.6744 0.6948
C -0.1481 -0.8000 0.7669
H 2.2411 0.6256 0.9444
C 0.9553 0.5476 -0.9106
C 0.6958 -0.1764 -2.2151
N -2.2124 -3.3071 4.1631
N -0.1767 0.2952 -0.0256
C -0.4472 0.7609 -2.7684

CCC[C@@H](Br)c1ccc(C#N)cc1, C11H12BrN

Rotational constants (GHz): 0.788, 0.323, 0.253

25
CCC[C@@H](Br)c1ccc(C#N)cc1 C11H12BrN
H 1.5993 0.0458 -0.5622
H 0.6294 -2.7734 -1.2335
H 3.2644 -1.7446 0.0085
C 3.0427 -1.4827 -1.0261
C -1.4240 1.1576 -0.6430
C -1.6094 2.3297 0.0791
C -0.8891 -0.0228 1.3835
C -1.0597 -0.0238 -0.0028
H 1.4522 -0.6036 -2.1823
Br -2.1411 -2.6319 -0.3038
C 0.5765 -1.8459 -0.6614
H -1.0388 -1.0692 -1.8563
C -1.4319 2.3203 1.4612
H 3.8069 -0.7864 -1.3667
N -1.7676 4.5012 2.8220
C -1.0721 1.1378 2.1151
H -0.6285 -0.9406 1.8923
H -1.8905 3.2456 -0.4192
C 1.6514 -0.8772 -1.1429
H -1.5625 1.1633 -1.7158
H -0.9437 1.1380 3.1875
H 3.1242 -2.3909 -1.6232
C -1.6192 3.5263 2.2149
C -0.8204 -1.2650 -0.8092
H 0.7514 -2.1078 0.3843

CC(=O)[C@@H](O)/C=C/C(=O)S(C)(=O)=O, C7H10O5S

Rotational constants (GHz): 1.350, 0.383, 0.335

23
CC(=O)[C@@H](O)/C=C/C(=O)S(C)(=O)=O C7H10O5S
O -0.8269 0.9159 2.9618
H 1.6739 -2.1066 1.8241
C -0.4667 -0.0820 0.8060
H -1.9380 0.3005 -4.0189
O -1.2402 -1.5323 -1.9965
C -1.2258 1.0335 -1.2485
H -0.5808 -1.1007 2.6522
H -0.1312 -0.9404 0.2379
H -0.1210 1.3371 3.4746
H -0.3661 1.1589 -4.0853
H -0.4632 -0.5712 -4.5405
H 2.2702 -0.8176 0.7886
C -0.2163 -0.1321 2.2805
C -1.0501 0.9573 0.2000
S -0.5018 -0.3304 -2.2648
C 1.2990 -0.1204 2.5398
O 0.9220 -0.3159 -2.0687
C 2.1501 -1.1269 1.8287
H -1.4109 1.8060 0.7646
O 1.7379 0.7086 3.3039
O -1.7756 1.9272 -1.8409
H 3.1248 -1.1810 2.3021
C -0.8632 0.2126 -3.9007

CC(=O)[C@@H](O)/C=C\C(=O)S(C)(=O)=O, C7H10O5S

Rotational constants (GHz): 1.633, 0.339, 0.318

23
CC(=O)[C@@H](O)/C=C\C(=O)S(C)(=O)=O C7H10O5S
H 0.7041 3.5463 0.7709
H 1.8672 -1.0168 -3.0101
H 2.0075 -2.5375 -2.0696
O -0.7429 -3.0729 -1.8599
O -0.9421 -0.9640 -3.1616
H 1.3705 1.9410 0.3425
H 0.6657 -0.0749 1.8309
O -0.1522 2.6290 2.9636
C -1.2710 -0.5127 -0.0514
C -1.3690 0.0173 1.1778
H -2.1656 -0.7999 -0.5867
O 1.1121 -0.4620 -0.3964
H -0.2787 2.3391 -0.0934
O -0.6344 0.1340 3.4147
C 1.4362 -1.9931 -2.8144
S -0.2179 -1.7965 -2.2446
H -0.6134 0.9787 3.8899
H -2.3565 0.1467 1.6053
C -0.0015 -0.8012 -0.7207
C -0.2627 0.4358 2.1002
H 1.3466 -2.5695 -3.7325
C 0.4872 2.4883 0.6680
C 0.0108 1.9450 1.9776

CCS[C@@H]1S[C@@H]1OC(F)(F)F, C5H7F3OS2

Rotational constants (GHz): 1.179, 0.573, 0.446

18
CCS[C@@H]1S[C@@H]1OC(F)(F)F C5H7F3OS2
C 2.4071 1.3538 -0.0140
S -0.3425 -2.0289 -0.0740
F 3.3715 1.0134 -0.8639
H -1.1309 -0.6230 -1.8908
C -1.8168 -1.3860 0.7596
H -2.6257 -1.3255 0.0307
H -2.0801 -2.1712 1.4682
C 0.7146 0.3511 -1.2420
F 2.9044 1.3833 1.2053
H -1.3558 0.7299 0.7632
H -2.5170 0.2345 1.9922
F 2.0172 2.5910 -0.3424
O 1.3775 0.4827 -0.0174
C -1.6068 -0.0603 1.4695
H -0.7949 -0.1323 2.1897
C -0.2057 -0.8055 -1.3549
S 1.2662 -0.9057 -2.4071
H 0.4179 1.2989 -1.6720